Isomers (computed, gas phase, 298.15 K):

**C16H21ClN4O3 (±1.4 kJ/mol)**

| isomer | ΔH relative to the lowest isomer listed (kJ/mol) |
| --- | --- |
| Cc1cnc(/C=N/O)c(NC(=O)[C@@H]2CCN[C@@H]3CCO[C@]3(Cl)C2)c1 | 0.0 |
| Cc1cnc(/C=N/O)c(NC(=O)[C@@H]2CCN[C@H]3CCO[C@@]3(Cl)C2)c1 | 8.4 |
| Cc1cnc(/C=N/O)c(NC(=O)[C@@H]2CCN[C@H]3CCO[C@]3(Cl)C2)c1 | 16.8 |
| Cc1cnc(/C=N/O)c(NC(=O)[C@@H]2CCN[C@@H]3CCO[C@@]3(Cl)C2)c1 | 27.8 |

**C14H10N4O2S2 (±4 kJ/mol)**

| isomer | ΔH relative to the lowest isomer listed (kJ/mol) |
| --- | --- |
| O=S(=O)(c1ccccc1)c1cccc(/N=C/c2nnns2)c1 | 0.0 |
| O=S(=O)(/C(=C/c1ccns1)c1ccccc1)c1nccnn1 | 46.5 |

**C10H11BO2S (±1 kJ/mol)**

| isomer | ΔH relative to the lowest isomer listed (kJ/mol) |
| --- | --- |
| OB(O)/C=C/C=C/C=C/c1cccs1 | 0.0 |
| OB(O)/C=C/C=C\C=C\c1cccs1 | 6.4 |
| OB(O)/C=C/C=C/C=C\c1cccs1 | 9.5 |
| OB(O)/C=C/C=C\C=C/c1cccs1 | 17.3 |

**C5H10N2O5S2 (±1 kJ/mol)**

| isomer | ΔH relative to the lowest isomer listed (kJ/mol) |
| --- | --- |
| NS(=O)(=O)[C@@]1(S)[C@H](O)[C@@H](/C=N\O)[C@@H]1O | 0.0 |
| NS(=O)(=O)[C@@]1(S)[C@H](O)[C@H](/C=N\O)[C@@H]1O | 4.1 |
| NS(=O)(=O)[C@]1(S)[C@@H](O)[C@@H](/C=N/O)[C@@H]1O | 7.7 |
| NS(=O)(=O)[C@@]1(S)[C@H](O)[C@H](/C=N/O)[C@@H]1O | 9.1 |

**C3H9NO2S3 (±1.7 kJ/mol)**

| isomer | ΔH relative to the lowest isomer listed (kJ/mol) |
| --- | --- |
| CSCS(=O)(=O)NCS | 0.0 |
| CSCNS(=O)(=O)CS | 1.4 |

**C7H11ClN6O3S2 (±1.2 kJ/mol)**

| isomer | ΔH relative to the lowest isomer listed (kJ/mol) |
| --- | --- |
| CN(C(=O)[C@@H]1COS[C@H]1Cl)[C@](N)(NO)c1nnsn1 | 0.0 |
| CN(C(=O)[C@@H]1COS[C@H]1Cl)[C@@](N)(NO)c1nnsn1 | 2.6 |
| CN(C(=O)[C@@H]1COS[C@@H]1Cl)[C@](N)(NO)c1nnsn1 | 5.3 |
| CN(C(=O)[C@@H]1COS[C@@H]1Cl)[C@@](N)(NO)c1nnsn1 | 11.2 |